# Reaction energies, calculated (isolated molecules, 298.15 K, ±0.8 kcal/mol)

reaction	type	reaction enthalpy (kcal/mol)	Gibbs energy of reaction (kcal/mol)
COCOC(=O)C(O)C1CC1 → COCOC(=O)C(=O)C1CC1 + hydrogen ([H][H])	loss of hydrogen from the alcohol	19.3	10.1
COCOC(=O)C(O)C1CC1 + hydrogen ([H][H]) → CCCC(O)C(=O)OCOC	opening of the three-membered ring with hydrogen	-35.9	-28.5
COCOC(=O)C(O)C1CC1 + hydrogen ([H][H]) → COCOC(=O)C(O)C(C)C	opening of the three-membered ring with hydrogen	-38.3	-30.3
COCOC(=O)C(O)C1CC1 + chlorine (ClCl) → COCOC(=O)C(O)(Cl)C1CC1 + hydrogen chloride (Cl)	chlorination of a saturated carbon	-31.9	-31.2
COCOC(=O)C(O)C1CC1 + methane (C) → COCOC(C)=O + hydroxymethylcyclopropane (OCC1CC1)	exchange of groups with methane	6.3	2.6
COCOC(=O)C(O)C1CC1 + water (O) → COCO + O=C(O)C(O)C1CC1	hydrolysis of the C(=O)-O bond	1.6	0.0
COCOC(=O)C(O)C1CC1 + methane (C) → methylcyclopropane (CC1CC1) + COCOC(=O)CO	exchange of groups with methane	6.8	4.1
COCOC(=O)C(O)C1CC1 + chlorine (ClCl) → COC(Cl)OC(=O)C(O)C1CC1 + hydrogen chloride (Cl)	chlorination of a saturated carbon	-29.6	-29.0
CC(=O)CC(S)CCCc1ccccc1 + nitric acid (O[N+](=O)[O-]) → CC(=O)CC(S)CCCc1ccccc1[N+](=O)[O-] + water (O)	nitration of the aromatic ring with nitric acid	-28.8	-27.0
CC(=O)CC(S)CCCc1ccccc1 + hydroxylamine (NO) → CC(CC(S)CCCc1ccccc1)=NO + water (O)	oxime formation	-11.4	-9.1
CC(=O)CC(S)CCCc1ccccc1 + hydrogen ([H][H]) → CC(O)CC(S)CCCc1ccccc1	hydrogenation of the C=O bond	-13.0	-3.9
CC(=O)CC(S)CCCc1ccccc1 + methylamine (CN) → CN=C(C)CC(S)CCCc1ccccc1 + water (O)	imine formation with methylamine	-0.4	0.9
CC(=O)CC(S)CCCc1ccccc1 + water (O) → CC(O)(O)CC(S)CCCc1ccccc1	hydration of the carbonyl group	-3.3	8.9
CC(=O)CC(S)CCCc1ccccc1 + chlorine (ClCl) → CC(=O)CC(S)CCCc1ccc(Cl)cc1 + hydrogen chloride (Cl)	chlorination of the aromatic ring	-29.3	-28.9
CC(=O)CC(S)CCCc1ccccc1 + chlorine (ClCl) → CC(=O)CC(S)CCC(Cl)c1ccccc1 + hydrogen chloride (Cl)	chlorination of a saturated carbon	-30.2	-29.6
CC(=O)CC(S)CCCc1ccccc1 + methanol (CO) → COC(C)(O)CC(S)CCCc1ccccc1	addition of methanol to the carbonyl group	-7.6	6.1